Bond strengths (calculated, gas phase, 298.15 K, some bonds left out, from a machine-learned potential, ±0.02 eV):

**CC(C)BCC1CCC1**

bond	radicals formed	bond dissociation enthalpy (eV)
C-C	[CH3] + C[CH]BCC1CCC1	3.309
C-C	[CH2]BC(C)C + [CH]1CCC1	3.567
C-H	C[C](C)BCC1CCC1 + [H]	3.660
C-H	CC(C)B[CH]C1CCC1 + [H]	3.868
C-H	CC(C)BC[C]1CCC1 + [H]	3.924
C-B	C[CH]C + [BH]CC1CCC1	4.253
C-H	CC(C)BCC1C[CH]C1 + [H]	4.343
C-H	CC(C)BCC1[CH]CC1 + [H]	4.353
C-B	[BH]C(C)C + [CH2]C1CCC1	4.391
B-H	CC(C)[B]CC1CCC1 + [H]	4.489

**CC(C)CBS**

bond	radicals formed	bond dissociation enthalpy (eV)
C-C	C[CH]C + [CH2]BS	3.449
S-H	CC(C)CB[S] + [H]	3.687
C-C	[CH3] + C[CH]CBS	3.711
C-H	CC(C)[CH]BS + [H]	3.928
C-H	C[C](C)CBS + [H]	4.167
C-B	[CH2]C(C)C + [BH]S	4.354
C-H	[CH2]C(C)CBS + [H]	4.417
B-H	CC(C)C[B]S + [H]	4.480
B-S	[BH]CC(C)C + [SH]	4.826

**CCBCN**

bond	radicals formed	bond dissociation enthalpy (eV)
C-H	CCB[CH]N + [H]	3.091
C-N	[CH2]BCC + [NH2]	3.311
C-C	[CH3] + [CH2]BCN	3.511
C-H	C[CH]BCN + [H]	3.870
C-B	[BH]CC + [CH2]N	4.056
C-H	[CH2]CBCN + [H]	4.190
N-H	CCBC[NH] + [H]	4.258
C-B	[CH2]C + [BH]CN	4.395
B-H	CC[B]CN + [H]	4.521

**CCCBNC(C)=O**

bond	radicals formed	bond dissociation enthalpy (eV)
C-C	[CH2]C + [CH2]BNC(C)=O	3.511
C-C	[CH3] + [CH2]CBNC(C)=O	3.782
C-C	CCCBN[C]=O + [CH3]	3.872
C-H	CC[CH]BNC(C)=O + [H]	3.962
C-H	C[CH]CBNC(C)=O + [H]	4.192
C-H	[CH2]C(=O)NBCCC + [H]	4.255
C-H	[CH2]CCBNC(C)=O + [H]	4.414
C-B	[CH2]CC + [BH]NC(C)=O	4.432
C-N	CCCB[NH] + C[C]=O	4.439
B-H	CCC[B]NC(C)=O + [H]	4.577
N-H	CCCB[N]C(C)=O + [H]	4.851
B-N	[BH]CCC + CC([NH])=O	6.115

**CN(C)BCB(O)O**

bond	radicals formed	bond dissociation enthalpy (eV)
C-N	[CH3] + C[N]BCB(O)O	3.945
C-H	[CH2]N(C)BCB(O)O + [H]	4.041
C-H	CN(C)B[CH]B(O)O + [H]	4.056
C-B	[CH2]BN(C)C + O[B]O	4.359
C-B	[BH]N(C)C + [CH2]B(O)O	4.382
B-H	CN(C)[B]CB(O)O + [H]	4.559
O-H	CN(C)BCB([O])O + [H]	4.922
B-N	C[N]C + [BH]CB(O)O	5.620
B-O	CN(C)BC[B]O + [OH]	6.442

**CN(C)BC[N+](=O)[O-]**

bond	radicals formed	bond dissociation enthalpy (eV)
C-N	[CH2]BN(C)C + O=[N+][O-]	2.451
C-N	[CH3] + C[N]BC[N+](=O)[O-]	3.882
C-H	[CH2]N(C)BC[N+](=O)[O-] + [H]	4.064
C-H	CN(C)B[CH][N+](=O)[O-] + [H]	4.096
C-B	[BH]N(C)C + [CH2][N+](=O)[O-]	4.516
B-H	CN(C)[B]C[N+](=O)[O-] + [H]	4.633
B-N	C[N]C + [BH]C[N+](=O)[O-]	5.767